## Reaction enthalpies from bond strengths (computed, gas phase, 298.15 K, bond dissociation enthalpies in kcal/mol, ±0.6 kcal/mol)

CC(=O)Nc1ccc2c(C)c[nH]c2c1 + ClCl -> Cl + Cc1c[nH]c2cc(NC(=O)CCl)ccc12
Broken: H-C in CC(=O)Nc1ccc2c(C)c[nH]c2c1 97.6, Cl-Cl in ClCl 57.8
Formed: H-Cl in Cl 103.0, C-Cl in Cc1c[nH]c2cc(NC(=O)CCl)ccc12 79.7
ΔH = 155.4 - 182.7 = -27.3 kcal/mol